## Bond dissociation enthalpy by substituent (calculated, isolated molecules, 298.15 K, from a machine-learned potential, ±2 kJ/mol)

| substituent | molecule | product | bond dissociation enthalpy (kJ/mol) |
| --- | --- | --- | --- |
| methyl | CC(=O)Oc1c[nH]c(C)n1 | CC(=O)OC1=C[N]C(C)=N1 + [H] | 375.4 |
| ethyl | CCc1nc(OC(C)=O)c[nH]1 | CCC1=NC(OC(C)=O)=C[N]1 + [H] | 376.1 |
| benzyl | CC(=O)Oc1c[nH]c(Cc2ccccc2)n1 | CC(=O)OC1=C[N]C(Cc2ccccc2)=N1 + [H] | 381.0 |
| methylsulfonyl | CC(=O)Oc1c[nH]c(S(C)(=O)=O)n1 | CC(=O)OC1=C[N]C(S(C)(=O)=O)=N1 + [H] | 405.0 |
| formyl | CC(=O)Oc1c[nH]c(C=O)n1 | CC(=O)OC1=C[N]C(C=O)=N1 + [H] | 408.8 |

| substituent | molecule | product | bond dissociation enthalpy (kJ/mol) |
| --- | --- | --- | --- |
| acetamido | CC(=O)NCC(O)CC(N)=O | CC(=O)NC[C](O)CC(N)=O + [H] | 387.9 |
| cyclopropyl | NC(=O)CC(O)CC1CC1 | NC(=O)C[C](O)CC1CC1 + [H] | 388.9 |
| carboxy | NC(=O)CC(O)CC(=O)O | NC(=O)C[C](O)CC(=O)O + [H] | 392.5 |
| hydroxymethyl | NC(=O)CC(O)CCO | NC(=O)C[C](O)CCO + [H] | 394.2 |
| hydroxy | NC(=O)CC(O)CO | NC(=O)C[C](O)CO + [H] | 394.2 |